**Calculated vibrations of COCC(=O)/C=C/CCO, C7H12O3 (isolated molecules, harmonic)**

Frequencies (harmonic, cm-1): 18, 40, 71, 91, 104, 133, 173, 231, 236, 299, 329, 375, 392, 473, 500, 591, 638, 818, 880, 884, 935, 1013, 1022, 1025, 1033, 1091, 1125, 1152, 1189, 1193, 1214, 1239, 1245, 1262, 1313, 1340, 1371, 1385, 1399, 1427, 1476, 1482, 1496, 1501, 1519, 1519, 1678, 1750, 2993, 3003, 3013, 3033, 3041, 3061, 3100, 3112, 3148, 3149, 3208, 3815
Zero-point energy: 487 kJ/mol
Entropy at 298.15 K (vibrations below 60 cm^-1 counted as 60): 456.5 J/(mol K)
Rotational constants (GHz): 2.169, 0.562, 0.493